Geometry and vibrations of CO/C(CF)=N/CC(C)(C)C, C8H16FNO, calculated (gas phase, Å, at the energy minimum):

27
CO/C(CF)=N/CC(C)(C)C
H -2.1745 -0.4381 -2.2941
H 2.2791 -0.0530 2.5714
H 2.6147 1.1124 1.2862
H -0.2381 1.1863 -2.1230
C 0.6700 -1.9833 -1.0853
C 0.4295 0.3328 -1.9866
O 1.0104 1.5840 2.5141
H 2.9621 1.5472 2.9868
H 1.5046 -1.6923 -0.4495
H 0.7800 0.0187 -2.9707
H -1.1480 2.4673 2.8448
H -1.1503 -1.6298 -3.0973
N 0.2503 0.1359 0.9216
C -1.4813 -1.2639 -2.1248
C 0.0324 1.0747 1.7358
C -1.2644 1.7998 1.9963
C -0.8253 -0.3403 0.0686
H -1.5679 2.3669 1.1161
C 2.2991 1.0052 2.3218
H -2.0279 -2.0685 -1.6302
H -1.5921 0.4234 -0.1047
H 1.2903 0.6619 -1.4051
F -2.2680 0.8925 2.2851
H 1.0632 -2.3205 -2.0454
C -0.2897 -0.8149 -1.2847
H 0.1598 -2.8256 -0.6148
H -1.3178 -1.1787 0.5676

Frequencies (harmonic, cm-1): 25, 66, 72, 96, 155, 193, 202, 221, 239, 266, 273, 292, 323, 341, 358, 399, 410, 458, 506, 586, 710, 772, 882, 931, 943, 954, 955, 962, 991, 1050, 1058, 1078, 1100, 1119, 1186, 1224, 1230, 1250, 1261, 1300, 1315, 1331, 1389, 1398, 1402, 1424, 1434, 1477, 1480, 1484, 1490, 1492, 1495, 1507, 1509, 1512, 1513, 1527, 1746, 2997, 3021, 3023, 3029, 3056, 3056, 3068, 3093, 3097, 3098, 3105, 3112, 3122, 3134, 3145, 3171
Zero-point energy: 148.2 kcal/mol
Entropy at 298.15 K (vibrations below 60 cm^-1 counted as 60): 473.9 J/(mol K)
Rotational constants (GHz): 1.454, 0.676, 0.528